One bond to hydrogen stretched or pressed, calculated positions (Å) and forces (eV/Å, ±0.009). Atoms in the order of the SMILES, hydrogens last

molecule	bond	relaxed length (Å)	length (Å)	force on H, away from its neighbour (eV/Å)	energy above the relaxed shape (eV)
C[S@](=O)[C@H](Cl)COc1ccccc1	C1–H14	1.09	0.97	6.50	0.37
N#Cc1ccc(C(=O)CC(=O)OC(F)(F)F)cc1	C4–H19	1.09	1.29	-4.23	0.56

# C[S@](=O)[C@H](Cl)COc1ccccc1

24
positions, forces
C 1.92 1.33 -3.86 3.67 -4.89 1.12
S 1.76 0.83 -2.14 0.04 -0.06 -0.01
O 2.42 -0.49 -2.03 0.00 -0.01 0.04
C -0.03 0.41 -2.23 -0.01 0.00 0.01
Cl -0.98 1.90 -2.41 0.02 0.00 -0.02
C -0.41 -0.37 -1.00 -0.02 -0.01 0.01
O -0.18 0.45 0.12 0.00 0.01 -0.01
C -0.48 -0.07 1.34 0.01 0.05 0.04
C -0.33 0.81 2.42 0.00 -0.02 -0.03
C -0.62 0.38 3.70 0.00 0.01 -0.01
C -1.06 -0.93 3.93 -0.01 -0.02 -0.01
C -1.21 -1.79 2.85 0.01 0.02 0.02
C -0.92 -1.37 1.55 -0.02 -0.04 -0.01
H 1.35 2.09 -4.03 -3.85 5.11 -1.16
H 2.96 1.61 -4.00 0.04 -0.09 0.01
H 1.66 0.49 -4.49 0.06 -0.06 0.03
H -0.17 -0.20 -3.12 0.00 0.01 0.00
H 0.21 -1.27 -0.97 0.00 -0.01 0.00
H -1.46 -0.66 -1.06 0.02 0.00 0.00
H 0.02 1.81 2.22 0.00 -0.01 0.00
H -0.49 1.06 4.53 0.00 0.00 0.00
H -1.29 -1.26 4.93 0.00 0.00 -0.01
H -1.55 -2.80 3.02 0.00 0.00 0.00
H -1.04 -2.06 0.74 0.00 0.02 0.01

# N#Cc1ccc(C(=O)CC(=O)OC(F)(F)F)cc1

24
positions, forces
N -1.89 3.30 4.03 0.01 -0.01 -0.04
C -1.40 2.80 3.11 -0.02 0.01 0.03
C -0.80 2.19 1.96 0.08 0.13 0.18
C 0.58 2.32 1.75 2.13 1.98 2.48
C 1.16 1.73 0.64 0.16 0.10 0.12
C 0.38 1.00 -0.26 -0.04 0.00 0.01
C 1.06 0.39 -1.44 -0.04 0.00 0.01
O 2.22 0.63 -1.69 0.05 0.01 -0.01
C 0.26 -0.56 -2.33 -0.02 0.00 0.00
C -0.23 -1.78 -1.59 -0.02 0.00 0.01
O -1.35 -2.16 -1.50 0.03 0.01 -0.01
O 0.85 -2.41 -1.01 -0.01 0.02 -0.01
C 0.61 -3.53 -0.25 -0.01 -0.03 0.02
F -0.17 -3.27 0.78 0.00 0.01 0.00
F 0.07 -4.50 -0.97 0.00 0.00 -0.01
F 1.79 -3.93 0.19 0.01 0.00 0.01
C -1.00 0.87 -0.04 -0.01 -0.01 -0.02
C -1.59 1.47 1.06 0.03 -0.02 -0.03
H 1.29 2.99 2.60 -2.35 -2.19 -2.76
H 2.22 1.81 0.46 0.01 -0.01 -0.02
H 0.93 -0.87 -3.13 0.01 0.00 0.00
H -0.61 -0.06 -2.75 0.01 0.00 0.01
H -1.62 0.31 -0.73 0.00 0.00 0.01
H -2.65 1.37 1.24 0.00 0.01 0.01